Calculated enthalpies of isomers (isolated molecules, 298.15 K)

C7H10O2 (±1.7 kJ/mol)

isomer                     relative enthalpy (kJ/mol)
C=CCO[C@@H](C=C)C=O        81.5
C#CCC(=O)OC(C)C            2.2
C=C[C@@H]1CO[C@@H](C=O)C1  0.0
CC#CCOCC(C)=O              89.3

C15H20O4S (±1.3 kJ/mol)

isomer                                         relative enthalpy (kJ/mol)
Cc1cccc(C(=O)O[C@@H]2CCCC[C@@H]2S(C)(=O)=O)c1  1.4
Cc1cccc(C(=O)O[C@@H]2CCCC[C@H]2S(C)(=O)=O)c1   0.0

C10H8ClF2NO (±3 kJ/mol)

isomer                           relative enthalpy (kJ/mol)
CCOc1ccc(C(F)(F)Cl)cc1C#N        9.2
N#C[C@@](O)(Cc1ccc(Cl)cc1)C(F)F  0.0